**Electron affinities of radicals, computed (isolated molecules, 298.15 K, ±0.03 eV)**

radical: anion, electron affinity (eV)
C=Cc1cccc2c1[N]C(N(C)C)=C2: C=Cc1cccc2cc(N(C)C)[n-]c12, 2.255